A distorted molecule, calculated positions (Å) and forces (eV/Å, ±0.009). Atoms in the order of the SMILES, hydrogens last

CN(C)[C@@H](Br)CC(=O)O

Energy above the relaxed shape: 0.803 eV

{"atoms": ["C", "N", "C", "C", "Br", "C", "C", "O", "O", "H", "H", "H", "H", "H", "H", "H", "H", "H", "H"],
 "positions": [[-1.133, -1.279, 1.06], [-0.455, -1.144, -0.149], [-1.251, -1.565, -1.334], [0.071, 0.119, -0.445], [-1.43, 1.632, -0.75], [0.953, 0.719, 0.636], [1.812, 1.864, 0.037], [2.164, 1.873, -1.109], [2.235, 2.651, 1.087], [-0.467, -0.97, 1.906], [-2.117, -0.644, 1.123], [-1.446, -2.316, 1.142], [-1.428, -2.687, -1.186], [-2.167, -1.109, -1.453], [-0.685, -1.619, -2.24], [0.52, 0.264, -1.373], [0.465, 1.08, 1.487], [1.671, -0.047, 0.94], [2.713, 3.354, 0.666]],
 "forces": [[-1.977, 0.831, 2.193], [0.365, 1.683, -3.931], [1.787, -4.496, 1.603], [-0.576, 0.68, 2.648], [0.21, -0.355, 0.177], [1.086, 0.201, -1.861], [-0.401, -1.962, 1.546], [0.148, 1.057, 0.443], [-0.676, -0.585, -1.494], [-0.716, -0.487, -0.622], [1.648, -0.818, -0.183], [0.134, -0.05, 0.376], [-0.191, 1.375, 0.053], [-1.849, 1.408, -0.092], [0.586, 0.844, -0.404], [0.584, -0.486, -1.55], [-0.927, 0.396, 1.16], [0.06, -0.028, 0.053], [0.706, 0.792, -0.114]]}